Enthalpies of isomers of C11H11F3O3S (calculated, isolated molecules, 298.15 K, ±3 kJ/mol):

isomer: ΔH relative to the lowest isomer listed (kJ/mol)
- COC(=O)[C@H]1Cc2ccsc2C[C@H]1OC(F)(F)F: 0
- CS(=O)(=O)CC(=O)Cc1ccc(C(F)(F)F)cc1: 55
- COc1ccc(CC(=O)SCOC(F)(F)F)cc1: 81
- COc1ccc(CSC(=O)COC(F)(F)F)cc1: 84
- C[S@](=O)[C@H](O)C(=O)Cc1ccc(C(F)(F)F)cc1: 102
- CS(=O)(=O)/C=C/[C@H](O)c1ccc(C(F)(F)F)cc1: 127